Reaction enthalpies from bond strengths (computed, gas phase, 298.15 K, bond dissociation enthalpies in kcal/mol, machine-learned potential, ±0.6 kcal/mol)

O=C(O)C(Br)Cc1ccccc1 + OO → O=C(O)O + OC(Br)Cc1ccccc1; broken C-C in O=C(O)C(Br)Cc1ccccc1 88.8, O-O in OO 50.1; formed C-O in O=C(O)O 111.2, C-O in OC(Br)Cc1ccccc1 97.6; ΔH 138.9 - 208.8 = -69.9 kcal/mol

CC(=O)Oc1cc(Cl)no1 + ClCl → CC(=O)OCl + Clc1cc(Cl)on1; broken O-C in CC(=O)Oc1cc(Cl)no1 105.7, Cl-Cl in ClCl 57.8; formed O-Cl in CC(=O)OCl 47.0, C-Cl in Clc1cc(Cl)on1 99.2; ΔH 163.5 - 146.2 = 17.3 kcal/mol